Computed enthalpies of isomers of C12H14O (isolated molecules, 298.15 K, machine-learned potential, ±0.2 kcal/mol)

| isomer | enthalpy above the lowest of these (kcal/mol) |
| --- | --- |
| C=C(C)/C=C(/c1ccco1)C1CC1 | 0.0 |
| C=C(C)/C=C(\c1ccco1)C1CC1 | 2.3 |